Reaction thermochemistry (calculated, isolated molecules, 298.15 K, ±4 kJ/mol)

{"reaction": "C=Cc1cccc(C(=O)OCC(C)=O)c1 + hydrogen cyanide, C#N -> C=Cc1cccc(C(=O)OCC(C)(O)C#N)c1", "type": "addition of hydrogen cyanide to the carbonyl group", "delta_h_kj_per_mol": -52.3, "delta_g_kj_per_mol": -0.3}
{"reaction": "C=Cc1cccc(C(=O)OCC(C)C)c1 + water, O -> CC(C)COC(=O)c1cccc(CCO)c1", "type": "addition of water to the C=C bond", "delta_h_kj_per_mol": -31.0, "delta_g_kj_per_mol": 17.9}
{"reaction": "C=Cc1cccc(C(=O)OCC(F)(F)F)c1 + bromine, BrBr -> O=C(OCC(F)(F)F)c1cccc(C(Br)CBr)c1", "type": "addition of bromine to the C=C bond", "delta_h_kj_per_mol": -109.5, "delta_g_kj_per_mol": -57.8}
{"reaction": "C=Cc1cccc(C(=O)OCC(N)=O)c1 + 1,3-butadiene, C=CC=C -> NC(=O)COC(=O)c1cccc(C2CC=CCC2)c1", "type": "Diels-Alder reaction with 1,3-butadiene", "delta_h_kj_per_mol": -158.0, "delta_g_kj_per_mol": -90.9}
{"reaction": "C=Cc1cccc(C(=O)OCC2CC2)c1 + hydrogen chloride, Cl -> O=C(OCC1CC1)c1cccc(CCCl)c1", "type": "addition of hydrogen chloride to the C=C bond", "delta_h_kj_per_mol": -54.1, "delta_g_kj_per_mol": -9.5}
{"reaction": "C=Cc1cccc(C(=O)OCCC)c1 + bromine, BrBr -> CCCOC(=O)c1cccc(C(Br)CBr)c1", "type": "addition of bromine to the C=C bond", "delta_h_kj_per_mol": -110.0, "delta_g_kj_per_mol": -59.4}
{"reaction": "C=Cc1cccc(C(=O)OCCN)c1 + water, O -> CC(O)c1cccc(C(=O)OCCN)c1", "type": "addition of water to the C=C bond", "delta_h_kj_per_mol": -41.6, "delta_g_kj_per_mol": 6.1}
{"reaction": "C=Cc1cccc(C(=O)OCCl)c1 + water, O -> C=Cc1cccc(C(=O)OCO)c1 + hydrogen chloride, Cl", "type": "exchange of chlorine for hydroxyl", "delta_h_kj_per_mol": -11.7, "delta_g_kj_per_mol": -8.0}